Conformers (calculated, isolated molecules, atoms numbered as in the SMILES, hydrogens last, machine-learned potential, ±0.1 kcal/mol)

O=C(N[C@H]1CCC[C@@H]2CCC[C@@H]21)c1ccoc1:

| conformer | shape | energy above the lowest (kcal/mol) |
| --- | --- | --- |
| 1 | O1-C2-N3-C4 5°; C2-N3-C4-C5 82°; O1-C2-C13-C14 173°; N3 on C4 equatorial; C9 on C8 axial; C11 on C12 equatorial | 0.00 |
| 2 | O1-C2-N3-C4 -2°; C2-N3-C4-C5 130°; O1-C2-C13-C14 5°; N3 on C4 equatorial; C9 on C8 axial; C11 on C12 equatorial | 0.28 |
| 3 | O1-C2-N3-C4 2°; C2-N3-C4-C5 78°; O1-C2-C13-C14 -3°; N3 on C4 axial; C9 on C8 equatorial; C11 on C12 axial | 1.34 |
| 4 | O1-C2-N3-C4 2°; C2-N3-C4-C5 81°; O1-C2-C13-C14 178° | 3.12 |
| 5 | O1-C2-N3-C4 5°; C2-N3-C4-C5 82°; O1-C2-C13-C14 -14° | 3.50 |

O=C(N[C@H]1CCC[C@H]2CCC[C@]23CC[C@@H]13)c1ncco1:

| conformer | shape | energy above the lowest (kcal/mol) |
| --- | --- | --- |
| 1 | O1-C2-N3-C4 -7°; C2-N3-C4-C5 146°; O1-C2-C16-N17 175° | 0.00 |
| 2 | O1-C2-N3-C4 2°; C2-N3-C4-C5 91°; O1-C2-C16-N17 180° | 0.59 |
| 3 | O1-C2-N3-C4 -3°; C2-N3-C4-C5 79°; O1-C2-C16-N17 -1° | 3.40 |
| 4 | O1-C2-N3-C4 -1°; C2-N3-C4-C5 144°; O1-C2-C16-N17 0° | 3.77 |
| 5 | O1-C2-N3-C4 -3°; C2-N3-C4-C5 154°; O1-C2-C16-N17 176° | 3.91 |

O=C(N[C@H]1CCC[C@H]2CCC[C@H]2N1)c1cnccn1:

| conformer | shape | energy above the lowest (kcal/mol) |
| --- | --- | --- |
| 1 | O1-C2-N3-C4 -7°; C2-N3-C4-C5 74°; O1-C2-C14-C15 -3° | 0.00 |
| 2 | O1-C2-N3-C4 -1°; C2-N3-C4-C5 165°; O1-C2-C14-C15 -2° | 0.08 |
| 3 | O1-C2-N3-C4 -1°; C2-N3-C4-C5 167°; O1-C2-C14-C15 0° | 0.08 |
| 4 | O1-C2-N3-C4 0°; C2-N3-C4-C5 82°; O1-C2-C14-C15 1° | 0.62 |
| 5 | O1-C2-N3-C4 1°; C2-N3-C4-C5 80°; O1-C2-C14-C15 1° | 1.92 |